Calculated forces (eV/Å, ±0.009) and positions (Å), distorted molecules. Atoms in the order of the SMILES, hydrogens last

CP(C)C=C=CC(C)(C)C

Energy above the relaxed shape: 2.03 eV

atom	Fx (eV/Å)	Fy (eV/Å)	Fz (eV/Å)	x (Å)	y (Å)	z (Å)
C1	-6.01	10.86	-4.20	-1.22	-3.25	-1.44
P2	-1.33	-2.58	1.44	-1.90	-2.47	0.05
C3	1.72	3.10	-2.15	-2.58	-0.93	-0.42
C4	2.18	-1.56	0.36	-0.44	-2.03	0.91
C5	0.54	1.77	0.69	-0.07	-0.81	1.12
C6	-0.47	-0.61	0.10	0.26	0.44	1.38
C7	-0.27	2.65	1.10	1.06	1.32	0.46
C8	-0.40	-0.33	-1.93	0.19	2.55	0.10
C9	-2.69	1.29	1.78	2.29	1.87	1.19
C10	1.06	-3.04	-1.86	1.49	0.63	-0.75
H11	1.52	0.08	1.12	-2.12	-3.42	-2.15
H12	5.40	-8.92	1.82	-0.75	-4.01	-1.29
H13	-0.70	-1.45	0.45	-0.57	-2.43	-1.94
H14	-0.03	-0.65	-0.63	-2.87	-0.30	0.46
H15	-1.93	-1.32	1.24	-1.74	-0.27	-1.01
H16	0.05	0.21	0.45	-3.40	-1.10	-1.13
H17	-1.25	0.95	-0.34	0.30	-2.84	1.21
H18	0.08	-0.17	-0.06	-0.10	0.92	2.29
H19	-0.07	-0.30	0.34	-0.19	3.14	0.93
H20	-0.38	-0.75	0.44	0.78	3.28	-0.53
H21	0.70	0.68	0.75	-0.66	2.17	-0.54
H22	0.87	0.83	-1.23	2.82	2.56	0.61
H23	1.62	-1.51	0.90	2.87	1.06	1.45
H24	0.41	-1.19	-1.06	1.97	2.49	2.11
H25	1.02	0.46	0.74	0.63	0.21	-1.36
H26	-1.30	1.33	-0.55	2.19	-0.27	-0.45
H27	-0.34	0.15	0.27	2.12	1.23	-1.42

COCCC(=O)/C=C(\O)CO

Energy above the relaxed shape: 4.54 eV

atom	Fx (eV/Å)	Fy (eV/Å)	Fz (eV/Å)	x (Å)	y (Å)	z (Å)
C1	4.77	4.84	-3.26	-2.37	2.22	1.69
O2	-3.03	-3.34	3.83	-1.11	1.58	1.39
C3	1.56	4.36	-7.55	-0.16	2.32	0.95
C4	1.41	4.09	9.68	1.03	1.49	0.33
C5	-1.56	-4.37	-6.82	0.64	0.46	-0.43
O6	-0.36	-0.22	0.89	0.17	0.74	-1.57
C7	-0.56	-0.98	-0.30	0.98	-0.91	-0.18
C8	-2.93	5.23	-3.74	0.72	-1.97	-0.96
O9	-0.42	0.38	-0.25	0.09	-1.80	-2.17
C10	-4.80	0.06	10.55	0.91	-3.34	-0.81
O11	5.67	-5.88	-3.80	1.29	-4.02	-1.74
H12	-0.29	0.41	0.56	-2.75	2.47	0.69
H13	-0.21	-0.84	-1.01	-2.19	3.13	2.35
H14	-3.42	-4.13	2.83	-2.96	1.63	2.17
H15	-0.06	-1.22	0.50	0.14	3.29	1.43
H16	0.87	-0.08	2.03	-0.60	2.74	-0.14
H17	0.26	0.32	-0.51	1.75	2.17	-0.08
H18	-0.01	0.30	-2.21	1.46	1.12	1.38
H19	1.32	-0.05	2.59	1.49	-1.22	0.64
H20	0.91	-0.55	0.70	-0.22	-0.86	-2.31
H21	2.30	1.70	-1.05	-0.23	-3.85	-0.32
H22	0.69	-0.83	-0.09	1.48	-3.39	0.12
H23	-2.11	0.81	-3.56	0.85	-3.89	-2.51